Relaxed molecules, calculated positions (Å). Atoms in the order of the SMILES, hydrogens last

**O=[N+]([O-])c1cccc(/C=C/c2ccc(F)cc2)c1**

Double bonds: O1=N2, C9=C10
Aromatic bonds: C4:C5, C4:C18, C5:C6, C6:C7, C7:C8, C8:C18, C11:C12, C11:C17, C12:C13, C13:C14, C14:C16, C16:C17

Angles: O1–N2–O3 125°, O1–N2–C4 118°, O3–N2–C4 117°, N2–C4–C5 118°, N2–C4–C18 118°, C5–C4–C18 123°, C4–C5–C6 118°, C5–C6–C7 120°, C6–C7–C8 122°, C7–C8–C9 120°, C7–C8–C18 118°, C9–C8–C18 122°, C8–C9–C10 126°, C9–C10–C11 126°, C10–C11–C12 119°, C10–C11–C17 123°, C12–C11–C17 118°, C11–C12–C13 121°, C12–C13–C14 119°, C13–C14–F15 119°, C13–C14–C16 122°, F15–C14–C16 118°, C14–C16–C17 118°, C11–C17–C16 121°, C4–C18–C8 119°

C9=C10 E: C8 and C11 on opposite sides

O1: at (4.66, 0.36, 3.48)
N2: at (3.72, -0.11, 2.86)
O3: at (3.36, -1.28, 2.92)
C4: at (2.95, 0.79, 1.99)
C5: at (3.34, 2.12, 1.91)
C6: at (2.61, 2.96, 1.07)
C7: at (1.53, 2.46, 0.36)
C8: at (1.14, 1.12, 0.45)
C9: at (-0.01, 0.65, -0.32)
C10: at (-0.61, -0.54, -0.19)
C11: at (-1.75, -1.02, -0.97)
C12: at (-2.39, -2.20, -0.57)
C13: at (-3.48, -2.70, -1.26)
C14: at (-3.94, -2.01, -2.36)
F15: at (-5.00, -2.48, -3.04)
C16: at (-3.34, -0.84, -2.80)
C17: at (-2.24, -0.36, -2.10)
C18: at (1.88, 0.27, 1.29)
H19: at (4.19, 2.47, 2.48)
H20: at (2.88, 4.00, 0.98)
H21: at (0.96, 3.12, -0.29)
H22: at (-0.40, 1.37, -1.04)
H23: at (-0.25, -1.23, 0.56)
H24: at (-2.02, -2.73, 0.30)
H25: at (-3.98, -3.61, -0.96)
H26: at (-3.72, -0.34, -3.68)
H27: at (-1.76, 0.55, -2.45)
H28: at (1.65, -0.77, 1.39)

**O=C(CC(F)F)NCOc1ccccc1**

Double bond: O1=C2
Aromatic bonds: C10:C11, C10:C15, C11:C12, C12:C13, C13:C14, C14:C15

Angles: O1–C2–C3 121°, O1–C2–N7 123°, C3–C2–N7 116°, C2–C3–C4 109°, C3–C4–F5 110°, C3–C4–F6 110°, F5–C4–F6 107°, C2–N7–C8 124°, N7–C8–O9 112°, C8–O9–C10 118°, O9–C10–C11 124°, O9–C10–C15 115°, C11–C10–C15 121°, C10–C11–C12 119°, C11–C12–C13 121°, C12–C13–C14 119°, C13–C14–C15 120°, C10–C15–C14 120°

O1: at (-0.99, -1.60, -1.26)
C2: at (-1.44, -0.49, -1.01)
C3: at (-1.92, 0.42, -2.12)
C4: at (-3.04, -0.25, -2.87)
F5: at (-3.41, 0.52, -3.93)
F6: at (-4.13, -0.36, -2.06)
N7: at (-1.55, 0.00, 0.24)
C8: at (-1.15, -0.71, 1.42)
O9: at (-0.20, 0.00, 2.18)
C10: at (1.08, 0.11, 1.69)
C11: at (1.55, -0.55, 0.56)
C12: at (2.88, -0.37, 0.19)
C13: at (3.73, 0.45, 0.92)
C14: at (3.24, 1.11, 2.04)
C15: at (1.92, 0.94, 2.43)
H16: at (-2.27, 1.38, -1.77)
H17: at (-1.09, 0.57, -2.81)
H18: at (-2.79, -1.25, -3.23)
H19: at (-1.97, 0.91, 0.37)
H20: at (-0.78, -1.69, 1.10)
H21: at (-1.99, -0.84, 2.10)
H22: at (0.91, -1.19, -0.03)
H23: at (3.25, -0.89, -0.69)
H24: at (4.76, 0.58, 0.61)
H25: at (3.88, 1.75, 2.62)
H26: at (1.52, 1.44, 3.30)

**C#CC[C@H](O)/C=C/C(=O)[N+](=O)[O-]**

Double bonds: C6=C7, C8=O9, N10=O11
Triple bond: C1#C2

Angles: C1–C2–C3 176°, C2–C3–C4 110°, C3–C4–O5 111°, C3–C4–C6 110°, O5–C4–C6 109°, C4–C6–C7 124°, C6–C7–C8 118°, C7–C8–O9 130°, C7–C8–N10 114°, O9–C8–N10 116°, C8–N10–O11 116°, C8–N10–O12 117°, O11–N10–O12 127°

C4 [C@H]: H16, O5, C6 anticlockwise seen from C3
C6=C7 E: C4 and C8 on opposite sides

C1: at (1.98, -0.85, 3.73)
C2: at (1.86, -0.45, 2.59)
C3: at (1.62, 0.00, 1.23)
C4: at (0.12, 0.29, 1.03)
O5: at (-0.66, -0.85, 1.29)
C6: at (-0.13, 0.74, -0.37)
C7: at (-0.94, 0.11, -1.22)
C8: at (-1.08, 0.67, -2.57)
O9: at (-0.59, 1.64, -3.04)
N10: at (-2.03, -0.15, -3.50)
O11: at (-2.26, 0.33, -4.59)
O12: at (-2.46, -1.21, -3.06)
H13: at (2.11, -1.20, 4.72)
H14: at (2.20, 0.90, 1.02)
H15: at (1.93, -0.77, 0.52)
H16: at (-0.16, 1.11, 1.70)
H17: at (-0.41, -1.18, 2.16)
H18: at (0.40, 1.63, -0.69)
H19: at (-1.49, -0.78, -0.96)

**CC(C)[C@H](c1ccccc1)c1ccco1**

Aromatic bonds: C5:C6, C5:C10, C6:C7, C7:C8, C8:C9, C9:C10, C11:C12, C11:O15, C12:C13, C13:C14, C14:O15

Angles: C1–C2–C3 111°, C1–C2–C4 111°, C3–C2–C4 111°, C2–C4–C5 112°, C2–C4–C11 112°, C5–C4–C11 112°, C4–C5–C6 121°, C4–C5–C10 120°, C6–C5–C10 119°, C5–C6–C7 120°, C6–C7–C8 121°, C7–C8–C9 119°, C8–C9–C10 121°, C5–C10–C9 121°, C4–C11–C12 133°, C4–C11–O15 117°, C12–C11–O15 110°, C11–C12–C13 106°, C12–C13–C14 107°, C13–C14–O15 110°, C11–O15–C14 107°

C4 [C@H]: H23, C5, C11 anticlockwise seen from C2

C1: at (-1.99, -0.11, -1.77)
C2: at (-1.68, -0.15, -0.28)
C3: at (-2.81, 0.49, 0.52)
C4: at (-0.33, 0.54, 0.02)
C5: at (0.81, -0.07, -0.76)
C6: at (1.20, -1.40, -0.55)
C7: at (2.24, -1.95, -1.28)
C8: at (2.91, -1.20, -2.24)
C9: at (2.53, 0.12, -2.45)
C10: at (1.49, 0.68, -1.72)
C11: at (-0.04, 0.58, 1.48)
C12: at (0.28, 1.59, 2.34)
C13: at (0.42, 0.99, 3.63)
C14: at (0.18, -0.33, 3.47)
O15: at (-0.11, -0.60, 2.16)
H16: at (-2.07, 0.92, -2.11)
H17: at (-2.94, -0.60, -1.97)
H18: at (-1.22, -0.61, -2.35)
H19: at (-1.58, -1.20, 0.04)
H20: at (-2.63, 0.43, 1.59)
H21: at (-2.91, 1.55, 0.25)
H22: at (-3.75, 0.00, 0.30)
H23: at (-0.42, 1.59, -0.29)
H24: at (0.69, -1.99, 0.20)
H25: at (2.53, -2.98, -1.11)
H26: at (3.72, -1.63, -2.81)
H27: at (3.05, 0.72, -3.19)
H28: at (1.20, 1.71, -1.89)
H29: at (0.40, 2.62, 2.08)
H30: at (0.67, 1.48, 4.56)
H31: at (0.16, -1.17, 4.13)